## Geometry (calculated, gas phase, Å, at the energy minimum)

48
C15H24ClN3O4S
N -1.368 -2.966 -1.567
C 0.149 -1.348 2.971
H 1.831 -0.673 0.879
N -1.088 -0.832 2.388
C -0.105 -1.795 4.341
O 1.494 2.187 -0.436
H 3.620 -0.430 -1.227
O 1.885 1.556 -3.289
H -2.973 -0.693 0.878
H 3.203 1.191 -0.916
H 2.077 4.079 -0.847
H 2.208 -0.790 3.308
C -2.125 -1.940 -1.529
H -0.295 -0.684 -3.305
S 2.037 0.325 -2.582
C -0.917 -0.333 1.020
H -0.465 -2.426 6.488
H -2.343 1.447 -1.182
H 2.264 0.927 1.471
H -0.614 -1.206 0.433
C 1.294 -0.334 2.925
H -0.114 1.580 1.543
H 1.044 0.500 3.586
C -2.305 0.110 0.564
H -0.475 1.843 -0.790
C 0.189 0.726 0.923
H -3.672 0.341 -1.035
C 0.402 1.271 -0.492
H 0.355 3.918 -0.451
Cl -3.033 -0.404 -3.435
C -0.592 -0.018 -2.500
C -1.948 -0.504 -1.963
N 3.333 0.461 -1.605
C -0.293 -2.121 5.486
H 0.969 3.388 -2.048
C 1.489 0.162 1.501
H 0.434 -2.220 2.372
H -2.597 0.990 1.147
H 0.303 -3.576 -2.105
H -1.444 -0.087 2.981
H 0.778 -0.823 -1.035
H -3.111 -2.168 -1.141
C 1.193 3.464 -0.985
O -0.094 -2.703 -2.071
C -2.592 0.421 -0.915
H -0.780 0.963 -2.940
O 2.208 -0.906 -3.286
C 0.588 0.129 -1.527
SMILES: C#C[C@@H]1CC[C@H]2[C@@H](OC)[C@H](S(N)(=O)=O)C[C@@](Cl)(/C=N\O)CC[C@@H]2N1

48
C15H24ClN3O4S
H 3.557 2.789 5.344
H 2.308 -1.777 -3.268
H 0.684 -1.228 -3.727
C 1.161 -0.357 0.994
H -0.706 -0.893 1.914
H 2.650 1.266 -0.716
C 1.793 1.742 -0.229
H 1.413 2.937 1.527
C 0.694 0.684 -0.049
H -4.773 -1.293 2.855
H -0.334 -3.406 0.776
Cl -2.178 -3.279 -1.392
C -0.351 -2.390 0.381
N -3.476 -1.527 1.541
N -1.899 2.261 -1.745
C 3.032 1.846 3.351
C 2.662 1.280 2.053
H 2.021 -0.879 0.565
C -1.780 -2.099 -0.070
O 1.307 -0.881 -1.764
H -2.754 -3.451 1.410
C 3.305 2.355 4.409
H -1.880 0.009 0.233
H 0.630 -1.956 2.246
O -4.256 -2.052 2.575
H -0.197 1.190 0.338
O -3.237 0.540 -2.977
H -1.462 3.051 -2.199
C -1.078 -0.304 -1.752
C 2.236 2.375 1.077
H 1.431 2.515 -0.910
C -2.735 -2.429 1.038
O -1.022 1.272 -3.841
N 1.626 0.269 2.236
H 0.841 0.687 2.724
H 1.986 -0.044 -3.533
H -3.031 -0.616 -0.924
H 3.057 3.074 0.912
H 0.302 -2.378 -0.489
C 1.578 -0.982 -3.150
C -1.996 -0.687 -0.596
H -2.838 2.474 -1.439
H 3.535 0.766 1.638
S -1.887 0.948 -2.749
C 0.142 -1.403 1.445
C 0.378 0.148 -1.456
H 0.581 0.972 -2.147
H -1.036 -1.138 -2.458
SMILES: C#C[C@@H]1CC[C@H]2[C@@H](OC)[C@H](S(N)(=O)=O)C[C@](Cl)(/C=N/O)CC[C@@H]2N1

47
C18H26ClNO
H 1.302 -2.419 2.765
H 0.076 5.109 -2.841
N -1.010 3.434 -3.538
C -0.271 -1.022 2.309
C 1.679 3.224 -1.071
H -1.006 3.584 -4.538
H -0.283 4.005 -0.785
H 0.944 0.620 -1.379
C 0.160 4.025 -2.898
H -3.237 -5.365 1.843
H 2.156 2.392 -1.599
H -0.030 -2.437 3.912
C -1.460 -5.704 0.672
H 1.409 3.913 0.950
C 1.556 1.792 1.064
H -0.631 -0.068 -1.678
C -0.645 2.071 -1.687
Cl -2.664 -3.228 3.549
C -0.378 0.557 0.332
H 1.388 -3.900 0.966
H 1.087 3.782 -3.440
H 2.195 4.123 -1.421
C -0.156 -5.288 0.433
C 0.219 3.361 -1.507
C 0.372 -4.224 1.153
H -1.883 -6.529 0.118
H -0.417 -1.569 0.229
H 1.921 1.759 2.094
C -0.371 -3.546 2.122
H -1.813 1.481 -3.443
O 0.147 1.633 1.103
H 0.175 -0.223 2.904
H -0.055 1.529 -3.693
H -1.351 -0.944 2.443
C 0.070 -0.806 0.842
H 3.006 3.267 0.612
C 1.939 3.113 0.428
H 1.146 -0.933 0.685
C -0.903 2.024 -3.192
C -1.675 -3.994 2.343
H 2.033 0.971 0.525
H -1.457 0.639 0.496
C 0.215 -2.370 2.852
H 0.448 -5.790 -0.309
C -0.118 0.745 -1.155
H -1.606 2.262 -1.206
C -2.224 -5.056 1.634
SMILES: Clc1ccccc1CCC[C@@H]1C[C@@H]2CNC[C@@H]2CCCO1

24
C7H14O2S
C -0.081 0.015 -0.153
H -1.881 -1.035 0.468
C 0.974 1.648 1.475
C -0.870 1.115 -0.855
H 1.555 0.586 3.199
O 1.197 -2.225 -0.690
H -0.401 -1.574 1.284
H -1.140 -0.024 1.705
H -1.215 1.834 -0.114
H 0.617 2.599 1.095
C -0.939 -1.892 -2.111
C 1.187 1.515 2.784
H -0.548 -2.609 -2.829
H -1.752 0.716 -1.353
H -1.519 -1.131 -2.624
O 1.184 -0.442 -2.418
H -1.522 -2.405 -1.353
H -0.255 1.630 -1.590
H 1.010 2.332 3.470
C 1.221 0.560 0.477
H 1.857 0.936 -0.326
C -0.929 -0.710 0.886
S 0.506 -1.174 -1.384
H 1.747 -0.266 0.957
SMILES: C=CCC(C)(C)S(C)(=O)=O

31
C11H17NO2
H -0.151 1.515 -2.504
H -0.492 -1.117 -3.389
H -3.707 0.058 0.603
H 2.867 0.115 0.300
O 1.271 -1.177 0.138
H 1.421 -2.695 -1.139
C 0.074 0.635 2.049
C 2.132 -0.384 2.765
H -3.363 2.470 0.168
C -0.285 -1.177 -2.321
H 1.707 -1.394 2.766
N 1.498 0.489 1.793
H 2.767 -1.507 -1.232
H -1.573 3.197 -1.380
C -2.739 1.736 -0.322
C -1.125 -0.162 -1.590
H -0.540 -2.184 -1.979
C 1.688 -1.637 -1.106
C -2.126 -0.561 -0.711
C -2.934 0.381 -0.082
H -0.067 1.110 3.019
C -1.732 2.144 -1.193
C 1.783 0.132 0.452
H -0.453 -0.326 2.050
H -2.268 -1.615 -0.510
O 1.114 -0.960 -2.192
H 1.329 0.859 -0.221
H 2.011 0.044 3.759
H -0.372 1.266 1.283
C -0.933 1.200 -1.826
H 3.197 -0.456 2.549
SMILES: CN(C)COCOCc1ccccc1

39
C13H16ClN3O4S2
H 1.602 1.208 0.056
C -1.184 1.308 0.442
C 1.518 0.126 -0.021
H -0.259 1.878 0.410
S 0.245 0.755 -4.219
N 0.691 -1.906 1.116
O -2.679 3.483 -2.134
H 3.023 -5.508 1.713
C 2.730 -1.855 2.449
H -1.756 1.730 1.266
H 0.770 -0.026 1.970
C 3.762 -2.624 2.949
C 2.942 -4.451 1.933
H -1.538 -0.572 1.475
H -1.176 -0.762 -0.222
N 1.902 -3.827 1.390
C -1.939 1.616 -0.860
O -3.765 0.041 -1.194
H 4.523 -2.173 3.573
C -0.919 -0.183 0.668
H 2.667 -0.802 2.673
H -1.646 -0.071 -2.160
H 1.580 0.683 -4.267
C 0.146 1.036 -2.428
S 1.181 -0.303 -1.743
O -1.710 3.932 -0.163
H -2.748 4.446 -2.128
H -4.959 1.397 0.196
H -1.875 1.453 -2.978
Cl 0.820 2.655 -2.017
H 2.513 -0.282 0.162
C 0.539 -0.472 0.999
N 3.895 -3.934 2.706
C 1.784 -2.517 1.651
C -3.357 1.057 -0.702
O -4.095 1.822 0.121
C -1.364 0.979 -2.138
C -2.068 3.136 -0.985
H 0.203 -2.477 0.442
SMILES: O=C(O)C1(C(=O)O)CC[C@@H](Nc2ccncn2)CS[C@](S)(Cl)C1